Effects of one substituent (computed, gas phase, 298.15 K, from a machine-learned potential, ±2 kJ/mol)

**Bond dissociation enthalpy**

| substituent | molecule | product | bond dissociation enthalpy (kJ/mol) |
| --- | --- | --- | --- |
| 4-aminophenyl | Nc1ccc(C#CCC(=O)O)cc1 | [C]#Cc1ccc(N)cc1 + [CH2]C(=O)O | 467.3 |
| tert-butyl | CC(C)(C)C#CCC(=O)O | [C]#CC(C)(C)C + [CH2]C(=O)O | 494.3 |
| cyclobutyl | O=C(O)CC#CC1CCC1 | [CH2]C(=O)O + [C]#CC1CCC1 | 494.9 |
| 4-pyridyl | O=C(O)CC#Cc1ccncc1 | [CH2]C(=O)O + [C]#Cc1ccncc1 | 496.0 |
| 2-hydroxyethyl | O=C(O)CC#CCCO | [CH2]C(=O)O + [C]#CCCO | 501.8 |

| substituent | molecule | product | bond dissociation enthalpy (kJ/mol) |
| --- | --- | --- | --- |
| methyl | CN(C(=O)O)c1ccc(Cl)cc1 | CN([C]=O)c1ccc(Cl)cc1 + [OH] | 442.5 |
| benzyl | O=C(O)N(Cc1ccccc1)c1ccc(Cl)cc1 | O=[C]N(Cc1ccccc1)c1ccc(Cl)cc1 + [OH] | 447.4 |
| propynyl | CC#CN(C(=O)O)c1ccc(Cl)cc1 | CC#CN([C]=O)c1ccc(Cl)cc1 + [OH] | 450.4 |
| H | O=C(O)Nc1ccc(Cl)cc1 | O=[C]Nc1ccc(Cl)cc1 + [OH] | 457.5 |
| cyano | N#CN(C(=O)O)c1ccc(Cl)cc1 | N#CN([C]=O)c1ccc(Cl)cc1 + [OH] | 459.2 |

**Proton affinity**

| substituent | molecule | product | proton affinity (kJ/mol) |
| --- | --- | --- | --- |
| bromo | CSCNC(=O)OCBr | CSCNC(=[OH+])OCBr | 859.0 |
| hydroxy | CSCNC(=O)OCO | CSCNC(=[OH+])OCO | 870.0 |
| hydroxymethyl | CSCNC(=O)OCCO | CSCNC(=[OH+])OCCO | 887.8 |
| isopropyl | CSCNC(=O)OCC(C)C | CSCNC(=[OH+])OCC(C)C | 891.5 |
| amino | CSCNC(=O)OCN | CSCNC(=[OH+])OCN | 894.4 |